**Geometry of C[C@@](CC(F)(F)F)(c1ocnc1O)C(F)(F)F, C8H7F6NO2 (calculated, isolated molecules, Å, at the energy minimum)**

Rotational constants (GHz): 0.549, 0.451, 0.337

24
C8H7F6NO2
C -1.771 -0.339 0.012
C -0.409 0.123 0.537
C 0.319 -0.957 1.360
C 0.478 -2.300 0.690
F -0.678 -2.971 0.606
F 0.972 -2.214 -0.549
F 1.318 -3.063 1.400
C 0.441 0.601 -0.595
O 1.806 0.693 -0.400
C 2.291 1.129 -1.568
N 1.403 1.333 -2.485
C 0.216 1.000 -1.871
O -0.953 1.090 -2.527
C -0.648 1.301 1.493
F 0.495 1.750 2.023
F -1.230 2.326 0.871
F -1.443 0.951 2.512
H -1.638 -1.103 -0.749
H -2.365 -0.752 0.824
H -2.305 0.494 -0.436
H 1.319 -0.614 1.615
H -0.222 -1.140 2.287
H 3.355 1.268 -1.638
H -0.748 1.395 -3.416